Conformers (calculated, isolated molecules, atoms numbered as in the SMILES, hydrogens last, ±0.4 kJ/mol):

CSC/C(=N\O)c1ccc(C#N)cc1:

| conformer | shape | ΔE (kJ/mol) |
| --- | --- | --- |
| 1 | C1-S2-C3-C4 61°; S2-C3-C4-N5 -101°; C4-N5-O6-H20 -178°; C3-C4-C7-C8 167° | 0.00 |
| 2 | C1-S2-C3-C4 176°; S2-C3-C4-N5 -92°; C4-N5-O6-H20 179°; C3-C4-C7-C8 161° | 6.29 |

COc1ccc([C@H]2C(=O)OC[C@H]2C(C)(C)C)cc1:

| conformer | shape | ΔE (kJ/mol) |
| --- | --- | --- |
| 1 | C1-O2-C3-C4 1°; C5-C6-C7-C8 -41°; C11-C12-C13-C14 -178° | 0.00 |
| 2 | C1-O2-C3-C4 178°; C5-C6-C7-C8 -42°; C11-C12-C13-C14 60° | 0.12 |
| 3 | C1-O2-C3-C4 -1°; C5-C6-C7-C8 -22°; C11-C12-C13-C14 -178° | 3.12 |

COc1ccc([C@H]2C(=O)OC[C@@H]2C(C)(C)C)cc1:

| conformer | shape | ΔE (kJ/mol) |
| --- | --- | --- |
| 1 | C1-O2-C3-C4 180°; C5-C6-C7-C8 -58°; C11-C12-C13-C14 50° | 0.00 |
| 2 | C1-O2-C3-C4 180°; C5-C6-C7-C8 122°; C11-C12-C13-C14 168° | 0.32 |
| 3 | C1-O2-C3-C4 0°; C5-C6-C7-C8 -21°; C11-C12-C13-C14 -58° | 1.77 |
| 4 | C1-O2-C3-C4 0°; C5-C6-C7-C8 155°; C11-C12-C13-C14 -58° | 2.76 |